Calculated reaction enthalpies from bond strengths (gas phase, 298.15 K, bond dissociation enthalpies in kJ/mol, ±3 kJ/mol):

C#CCC(=O)Nc1cccc(CN)c1 + chloromethane (CCl) → CC(=O)Nc1cccc(CN)c1 + chloromethylacetylene (C#CCCl); broken C-C in C#CCC(=O)Nc1cccc(CN)c1 321.6, C-Cl in chloromethane (CCl) 349.7; formed C-C in CC(=O)Nc1cccc(CN)c1 366.6, C-Cl in chloromethylacetylene (C#CCCl) 291.3; ΔH 671.3 - 657.9 = 13.4 kJ/mol